Acidities, computed (isolated molecules, 298.15 K, ±2 kJ/mol)

C1CC2CNCC2CS1:

| ion formed | atom | deprotonation enthalpy (kJ/mol) |
| --- | --- | --- |
| C1CC2C[N-]CC2CS1 | N | 1613.7 |

C1CC2CNCC2N1:

| ion formed | atom | deprotonation enthalpy (kJ/mol) |
| --- | --- | --- |
| C1CC2CNCC2[N-]1 | N | 1603.4 |
| C1CC2C[N-]CC2N1 | N | 1607.8 |

C1CC2CNCC2S1:

| ion formed | atom | deprotonation enthalpy (kJ/mol) |
| --- | --- | --- |
| C1CC2C[N-]CC2S1 | N | 1610.0 |

C1CC2CNCNC2C1:

| ion formed | atom | deprotonation enthalpy (kJ/mol) |
| --- | --- | --- |
| C1CC2CNC[N-]C2C1 | N | 1606.6 |
| C1CC2C[N-]CNC2C1 | N | 1612.6 |

C1CC2CNCNC2N1:

| ion formed | atom | deprotonation enthalpy (kJ/mol) |
| --- | --- | --- |
| C1[N-]C2NCCC2CN1 | N | 1591.9 |
| C1CC2C[N-]CNC2N1 | N | 1613.6 |
| C1CC2CNCNC2[N-]1 | N | 1617.2 |

C1CC2CNCOC2C1:

| ion formed | atom | deprotonation enthalpy (kJ/mol) |
| --- | --- | --- |
| C1CC2C[N-]COC2C1 | N | 1589.4 |

C1CC2CNOC2C1:

| ion formed | atom | deprotonation enthalpy (kJ/mol) |
| --- | --- | --- |
| C1CC2C[N-]OC2C1 | N | 1608.4 |

C1CC2COC2CN1:

| ion formed | atom | deprotonation enthalpy (kJ/mol) |
| --- | --- | --- |
| C1CC2COC2C[N-]1 | N | 1614.0 |